Electron affinities of radicals (computed, isolated molecules, 298.15 K, from a machine-learned potential, ±0.5 kcal/mol)

{"radical": "[CH2]C(=O)OCC(=O)OCCO", "anion": "[CH2-]C(=O)OCC(=O)OCCO", "electron_affinity_kcal_per_mol": 56.4}
{"radical": "CC(=O)O[CH]C(=O)OCCO", "anion": "CC(=O)O[CH-]C(=O)OCCO", "electron_affinity_kcal_per_mol": 51.2}
{"radical": "CC(=O)OCC(=O)OCC[O]", "anion": "CC(=O)OCC(=O)OCC[O-]", "electron_affinity_kcal_per_mol": 51.7}
{"radical": "[CH2]C(=O)OCC(=O)OCCc1ccccc1", "anion": "[CH2-]C(=O)OCC(=O)OCCc1ccccc1", "electron_affinity_kcal_per_mol": 50.8}
{"radical": "CC(=O)O[CH]C(=O)OCCc1ccccc1", "anion": "CC(=O)O[CH-]C(=O)OCCc1ccccc1", "electron_affinity_kcal_per_mol": 44.2}
{"radical": "[CH2]C(=O)OCC(=O)OCCl", "anion": "[CH2-]C(=O)OCC(=O)OCCl", "electron_affinity_kcal_per_mol": 53.2}
{"radical": "CC(=O)O[CH]C(=O)OCCl", "anion": "CC(=O)O[CH-]C(=O)OCCl", "electron_affinity_kcal_per_mol": 53.9}